Distorted molecules: calculated positions (Å), displacements from the relaxed shape (Å), forces (kJ/mol/Å, ±0.9) and work on the way back, half of force times distance (kJ/mol); atoms in the order of the SMILES, hydrogens last

# C=C[C@@H](O/C=C\C(=O)OC)c1ccc(C)cc1

atom x y z dx dy dz Fx Fy Fz work
C1 -1.974 0.024 -2.557 0.126 0.063 0.078 -290.5 -380.2 -608.9 54.0
C2 -1.792 1.101 -1.950 -0.071 0.069 -0.006 206.1 159.5 467.3 3.2
C3 -1.341 1.012 -0.465 -0.063 0.009 0.047 420.9 -377.1 -362.5 23.5
O4 -1.370 -0.490 -0.034 0.042 -0.144 0.026 -105.2 341.0 -173.9 29.0
C5 -1.229 -0.662 1.276 -0.049 -0.111 0.036 291.6 1457.3 -480.8 96.7
C6 -1.263 -1.714 1.789 0.007 0.042 -0.034 -124.0 -1243.5 910.6 42.0
C7 -1.749 -2.890 1.093 -0.121 0.095 -0.017 228.1 -318.1 592.7 33.9
O8 -1.768 -3.201 -0.004 0.104 -0.101 0.062 -102.9 20.2 -580.1 24.4
O9 -1.753 -4.051 2.025 -0.098 -0.022 0.056 -5.8 238.1 -117.7 5.6
C10 -1.977 -5.258 1.287 0.026 0.017 -0.074 -88.1 59.2 344.4 13.4
C11 0.168 1.493 -0.414 0.026 -0.005 -0.053 -144.2 139.6 74.8 4.2
C12 1.239 0.730 -0.907 0.034 0.010 -0.084 1.9 -30.8 64.1 2.8
C13 2.574 1.201 -0.758 0.067 0.022 -0.057 -364.0 109.6 66.7 12.9
C14 2.809 2.439 -0.152 0.024 0.014 -0.022 -129.5 92.5 196.7 3.1
C15 4.193 2.873 0.018 -0.008 -0.043 0.046 293.5 174.4 -303.3 11.9
C16 1.755 3.246 0.498 0.036 0.052 0.174 -227.9 -588.7 -512.0 64.0
C17 0.373 2.802 0.158 -0.035 0.070 -0.057 223.9 -46.3 185.6 10.8
H18 -2.321 -0.103 -3.625 0.071 -0.161 0.046 82.4 130.8 57.2 6.3
H19 -2.227 -0.933 -2.255 -0.102 0.087 -0.073 52.5 -152.4 207.0 16.9
H20 -1.653 2.052 -2.350 0.041 0.039 0.053 -4.5 131.8 -78.8 -0.4
H21 -1.954 1.635 -0.001 -0.017 -0.007 -0.088 -244.7 207.0 314.2 12.5
H22 -0.777 0.261 1.817 0.125 -0.059 -0.007 -99.8 -140.2 -73.7 1.8
H23 -0.999 -1.829 2.920 0.075 -0.004 0.040 -67.5 4.6 -233.0 7.2
H24 -1.990 -5.913 2.147 -0.030 0.097 -0.010 44.4 -97.1 -46.8 5.1
H25 -2.944 -5.253 0.920 0.059 -0.029 -0.019 -202.6 8.2 -80.5 5.3
H26 -1.378 -5.477 0.479 -0.079 0.045 -0.092 197.3 -30.6 -118.8 3.0
H27 1.027 -0.315 -1.252 0.026 -0.071 0.017 26.7 114.8 14.4 3.6
H28 3.319 0.558 -1.057 -0.006 -0.006 -0.002 179.9 -89.2 -64.8 0.2
H29 4.714 3.166 -1.066 0.100 0.052 -0.048 -138.3 -70.6 234.8 14.4
H30 4.933 2.219 0.428 0.094 0.044 -0.023 -4.5 -113.3 21.9 3.0
H31 4.370 3.764 0.591 0.115 -0.073 0.043 -57.0 62.4 28.9 4.9
H32 1.844 4.179 0.844 -0.068 0.021 0.068 92.3 305.5 150.9 -5.2
H33 -0.439 3.382 0.680 -0.030 0.043 0.094 59.3 -78.3 -96.6 7.1

Sum of the work: 521.2 kJ/mol. Energy above the relaxed shape: 524.3 kJ/mol

# COCC(=O)SCCCl

atom x y z dx dy dz Fx Fy Fz work
C1 1.109 2.175 -2.338 0.144 0.179 -0.213 -929.5 -665.8 789.1 210.6
O2 0.854 0.730 -2.225 -0.179 0.149 -0.046 468.1 -264.6 -85.7 59.6
C3 -0.382 0.052 -2.007 -0.170 0.073 -0.036 1080.1 -520.8 508.1 120.0
C4 -0.557 -0.061 -0.510 0.011 0.134 -0.008 490.4 180.3 -546.2 -17.0
O5 -1.489 -0.561 -0.170 0.196 -0.100 -0.034 -1165.8 -433.6 366.2 98.8
S6 0.688 -0.086 0.546 -0.131 -0.067 -0.047 549.9 161.3 107.2 43.9
C7 -0.111 -0.269 2.119 -0.054 0.057 -0.025 441.9 -265.1 56.0 20.2
C8 -0.327 -1.808 2.368 -0.074 0.000 -0.006 346.5 -177.4 -227.2 12.1
Cl9 -1.050 -2.078 3.877 0.012 -0.007 -0.069 -99.8 -26.4 170.2 6.4
H10 1.944 2.455 -2.140 -0.031 0.090 0.135 968.1 303.6 58.5 -2.6
H11 0.284 2.223 -2.790 -0.031 -0.155 0.126 -513.2 373.1 -500.8 52.5
H12 0.594 2.296 -1.070 -0.003 -0.045 0.086 121.5 121.8 -275.7 14.8
H13 -0.152 -1.009 -2.523 0.026 0.011 -0.117 -77.1 201.3 163.0 9.4
H14 -0.907 0.498 -2.561 0.122 -0.035 -0.118 -914.0 577.7 -657.6 27.1
H15 0.756 0.228 2.797 0.202 0.117 -0.132 -271.3 -112.8 -94.2 27.8
H16 -1.022 0.124 1.978 -0.006 -0.062 -0.127 -309.0 209.1 44.1 8.4
H17 -0.967 -2.395 1.517 -0.076 -0.157 -0.093 170.9 177.7 187.5 29.2
H18 0.886 -2.374 2.459 0.191 -0.040 0.049 -357.8 160.4 -62.6 38.9

Sum of the work: 760.0 kJ/mol. Energy above the relaxed shape: 852.8 kJ/mol

# C=CCC1C=CCC=C1

atom x y z dx dy dz Fx Fy Fz work
C1 0.655 -0.723 3.107 0.027 -0.002 -0.081 -161.6 82.5 426.5 19.5
C2 0.754 0.291 2.326 -0.029 -0.033 -0.051 16.0 447.2 -67.5 5.9
C3 1.115 0.182 0.843 -0.073 -0.053 -0.097 172.0 255.9 135.6 19.6
C4 0.070 0.928 -0.041 -0.036 0.149 -0.023 -85.0 -580.0 -238.1 38.9
C5 -1.151 -0.077 -0.012 -0.022 -0.007 -0.039 289.0 325.0 -106.1 2.2
C6 -1.723 -0.758 -0.926 -0.068 -0.079 0.111 396.3 252.9 -645.4 59.3
C7 -1.129 -0.545 -2.466 -0.043 0.030 -0.048 176.4 -124.2 496.3 17.6
C8 0.265 0.125 -2.390 0.136 -0.172 0.086 -493.9 -144.6 -771.9 54.3
C9 0.575 0.919 -1.494 -0.077 0.017 -0.085 416.5 489.5 795.0 45.7
H10 0.292 -0.603 4.167 -0.035 -0.008 -0.051 65.4 3.2 -110.1 -1.7
H11 0.720 -1.681 2.832 -0.083 0.049 -0.007 50.4 -337.8 -129.9 9.9
H12 0.574 1.351 2.884 -0.018 0.029 0.124 45.5 -221.8 -184.3 15.1
H13 2.112 0.837 0.698 0.011 0.020 -0.086 -161.5 -178.3 25.9 3.8
H14 1.272 -0.912 0.704 -0.137 -0.112 0.030 -10.4 98.1 -77.9 5.9
H15 -0.185 1.852 0.349 -0.036 0.068 0.007 -31.8 176.5 62.7 -6.8
H16 -1.495 -0.167 0.886 0.100 0.032 -0.111 -195.6 -62.4 538.1 40.6
H17 -2.454 -1.405 -0.911 0.090 -0.120 0.003 -359.4 -301.4 83.0 -2.0
H18 -0.951 -1.512 -2.819 -0.108 0.061 -0.025 6.5 -165.5 -69.3 4.5
H19 -1.841 -0.129 -3.078 0.008 0.063 0.026 -128.9 150.7 -137.7 -2.4
H20 0.455 0.573 -3.417 -0.140 0.139 0.027 104.3 -144.2 78.4 16.3
H21 1.556 1.484 -1.450 0.021 -0.035 0.079 -110.3 -21.4 -103.7 4.9

Sum of the work: 351.2 kJ/mol. Energy above the relaxed shape: 362.1 kJ/mol